**Computed electron affinities of radicals (gas phase, 298.15 K, machine-learned potential, ±2 kJ/mol)**

radical	anion	electron affinity (kJ/mol)
CN(C)C1CCC([NH])C1	CN(C)C1CCC([NH-])C1	89
CN(C)C1CC[C](C=O)C1	CN(C)C1CC[C-](C=O)C1	150
CCC1CCC([S])C1	CCC1CCC([S-])C1	203